Bond strengths, calculated (isolated molecules, 298.15 K, from a machine-learned potential, ±0.5 kcal/mol):

C=C(COC=C[N+](=O)[O-])C(N)=O

bond: radicals formed | bond dissociation enthalpy (kcal/mol)
C-C: C=[C]C(N)=O + [CH2]OC=C[N+](=O)[O-] | 99.7
C-O: [CH2]C(=C)C(N)=O + [O]C=C[N+](=O)[O-] | 56.9
C-O: C=C(C[O])C(N)=O + [CH]=C[N+](=O)[O-] | 103.6
C-C: C=[C]COC=C[N+](=O)[O-] + N[C]=O | 97.9
C-N: C=C([C]=O)COC=C[N+](=O)[O-] + [NH2] | 98.8
C-H: [CH]=C(COC=C[N+](=O)[O-])C(N)=O + [H] | 110.7
C-H: C=C([CH]OC=C[N+](=O)[O-])C(N)=O + [H] | 85.1
C-H: C=C(CO[C]=C[N+](=O)[O-])C(N)=O + [H] | 109.8
C-H: C=C(COC=[C][N+](=O)[O-])C(N)=O + [H] | 117.4
N-H: C=C(COC=C[N+](=O)[O-])C([NH])=O + [H] | 111.2
C-N: [CH]=COCC(=C)C(N)=O + O=[N+][O-] | 73.2

CC(=O)C(CO)Cc1cccs1

C-C: [CH3] + O=[C]C(CO)Cc1cccs1 | 85.7
C-C: C[C]=O + OC[CH]Cc1cccs1 | 85.3
C-C: CC(=O)[CH]Cc1cccs1 + [CH2]O | 80.8
C-O: [CH2]C(Cc1cccs1)C(C)=O + [OH] | 96.1
C-C: CC(=O)[CH]CO + [CH2]c1cccs1 | 68.6
C-C: [CH2]C(CO)C(C)=O + [c]1cccs1 | 108.6
C-H: [CH2]C(=O)C(CO)Cc1cccs1 + [H] | 95.9
C-H: CC(=O)[C](CO)Cc1cccs1 + [H] | 92.1
C-H: CC(=O)C([CH]O)Cc1cccs1 + [H] | 93.4
O-H: CC(=O)C(C[O])Cc1cccs1 + [H] | 106.7
C-H: CC(=O)C([CH]c1cccs1)CO + [H] | 84.5
C-H: CC(=O)C(CO)Cc1[c]ccs1 + [H] | 115.9
C-H: CC(=O)C(CO)Cc1c[c]cs1 + [H] | 115.5
C-H: CC(=O)C(CO)Cc1cc[c]s1 + [H] | 117.7

CCCC(C)(C)SC

C-C: [CH3] + [CH2]CC(C)(C)SC | 88.8
C-C: [CH2]C + [CH2]C(C)(C)SC | 87.0
C-C: [CH2]CC + CS[C](C)C | 81.6
C-C: CCC[C](C)SC + [CH3] | 82.0
C-S: CCC[C](C)C + C[S] | 70.5
C-S: CCCC(C)(C)[S] + [CH3] | 73.5
C-H: [CH2]CCC(C)(C)SC + [H] | 101.2
C-H: C[CH]CC(C)(C)SC + [H] | 98.1
C-H: CC[CH]C(C)(C)SC + [H] | 97.8
C-H: [CH2]C(C)(CCC)SC + [H] | 100.4
C-H: [CH2]SC(C)(C)CCC + [H] | 93.3